Bond lengths and angles, computed (isolated molecules, atoms numbered as in the SMILES, hydrogens last):

**C=Cc1ccc2[nH]c(C(=O)O[C@@H]3CCCN3)nc2c1C(F)(F)F**

| bond | length (Å) |
| --- | --- |
| C1=C2 | 1.336 |
| C2-C3 | 1.476 |
| C3:C4 | 1.414 |
| C4:C5 | 1.379 |
| C5:C6 | 1.391 |
| C6:N7 | 1.368 |
| N7:C8 | 1.364 |
| C8-C9 | 1.481 |
| C9=O10 | 1.213 |
| C9-O11 | 1.317 |
| O11-C12 | 1.471 |
| C12-C13 | 1.519 |
| C13-C14 | 1.528 |
| C14-C15 | 1.523 |
| C15-N16 | 1.462 |
| C8:N17 | 1.307 |
| N17:C18 | 1.383 |
| C18:C19 | 1.407 |
| C19-C20 | 1.507 |
| C20-F21 | 1.343 |
| C20-F22 | 1.324 |
| C20-F23 | 1.347 |
| C19:C3 | 1.398 |
| C18:C6 | 1.410 |
| N16-C12 | 1.422 |

| angle | value (degrees) |
| --- | --- |
| C1-C2-C3 | 124.2 |
| C2-C3-C4 | 118.4 |
| C2-C3-C19 | 121.8 |
| C4-C3-C19 | 119.7 |
| C3-C4-C5 | 122.9 |
| C4-C5-C6 | 116.6 |
| C5-C6-N7 | 132.2 |
| C5-C6-C18 | 122.7 |
| N7-C6-C18 | 105.1 |
| C6-N7-C8 | 106.6 |
| N7-C8-C9 | 117.9 |
| N7-C8-N17 | 114.0 |
| C9-C8-N17 | 128.2 |
| C8-C9-O10 | 120.6 |

**N#C[C@@H]1C(=O)OC[C@@H]1C(N)=O**

| bond | length (Å) |
| --- | --- |
| N1#C2 | 1.156 |
| C2-C3 | 1.454 |
| C3-C4 | 1.535 |
| C4=O5 | 1.190 |
| C4-O6 | 1.343 |
| O6-C7 | 1.439 |
| C7-C8 | 1.526 |
| C8-C9 | 1.536 |
| C9-N10 | 1.356 |
| C9=O11 | 1.213 |
| C8-C3 | 1.539 |

| angle | value (degrees) |
| --- | --- |
| N1-C2-C3 | 176.1 |
| C2-C3-C4 | 113.9 |
| C2-C3-C8 | 117.8 |
| C4-C3-C8 | 102.9 |
| C3-C4-O5 | 127.4 |
| C3-C4-O6 | 107.9 |
| O5-C4-O6 | 124.7 |
| C4-O6-C7 | 111.3 |
| O6-C7-C8 | 106.0 |
| C7-C8-C9 | 110.4 |
| C7-C8-C3 | 99.6 |
| C9-C8-C3 | 115.3 |
| C8-C9-N10 | 115.5 |
| C8-C9-O11 | 121.4 |

**NC(=O)COC(=O)CF**

| bond | length (Å) |
| --- | --- |
| N1-C2 | 1.349 |
| C2=O3 | 1.214 |
| C2-C4 | 1.514 |
| C4-O5 | 1.435 |
| O5-C6 | 1.334 |
| C6=O7 | 1.201 |
| C6-C8 | 1.511 |
| C8-F9 | 1.373 |

| angle | value (degrees) |
| --- | --- |
| N1-C2-O3 | 124.6 |
| N1-C2-C4 | 116.2 |
| O3-C2-C4 | 119.2 |
| C2-C4-O5 | 109.7 |
| C4-O5-C6 | 115.1 |
| O5-C6-O7 | 125.1 |
| O5-C6-C8 | 112.9 |
| O7-C6-C8 | 122.0 |
| C6-C8-F9 | 112.8 |

**C#C[C@@H]1O[C@@H]1C(C)(C)C**

| bond | length (Å) |
| --- | --- |
| C1#C2 | 1.205 |
| C2-C3 | 1.443 |
| C3-O4 | 1.436 |
| O4-C5 | 1.427 |
| C5-C6 | 1.517 |
| C6-C7 | 1.530 |
| C6-C8 | 1.528 |
| C6-C9 | 1.525 |
| C5-C3 | 1.472 |

| angle | value (degrees) |
| --- | --- |
| C1-C2-C3 | 175.3 |
| C2-C3-O4 | 118.5 |
| C2-C3-C5 | 124.9 |
| O4-C3-C5 | 58.8 |
| C3-O4-C5 | 61.9 |
| O4-C5-C6 | 119.6 |
| O4-C5-C3 | 59.3 |
| C6-C5-C3 | 127.2 |
| C5-C6-C7 | 107.0 |
| C5-C6-C8 | 107.8 |
| C5-C6-C9 | 112.9 |
| C7-C6-C8 | 109.7 |
| C7-C6-C9 | 108.7 |
| C8-C6-C9 | 110.6 |